# Conformers, computed (gas phase, atoms numbered as in the SMILES, hydrogens last, ±0.1 kcal/mol)

## O=C(OB(O)c1cccnc1)Oc1ccc([N+](=O)[O-])cc1

{"conformer": "1", "shape": "O1-C2-O3-B4 0°; C2-O3-B4-O5 1°; O3-B4-O5-H22 0°; O3-B4-C6-C7 -180°; O1-C2-O12-C13 -1°; hydrogen bond O5-H···O1 1.90 Å", "relative_energy_kcal_per_mol": 0.00}
{"conformer": "2", "shape": "O1-C2-O3-B4 1°; C2-O3-B4-O5 -1°; O3-B4-O5-H22 0°; O3-B4-C6-C7 -1°; O1-C2-O12-C13 0°; hydrogen bond O5-H···O1 1.90 Å", "relative_energy_kcal_per_mol": 0.19}
{"conformer": "3", "shape": "O1-C2-O3-B4 -140°; C2-O3-B4-O5 -156°; O3-B4-O5-H22 4°; O3-B4-C6-C7 -163°; O1-C2-O12-C13 6°", "relative_energy_kcal_per_mol": 5.73}
{"conformer": "4", "shape": "O1-C2-O3-B4 -142°; C2-O3-B4-O5 -152°; O3-B4-O5-H22 5°; O3-B4-C6-C7 18°; O1-C2-O12-C13 7°", "relative_energy_kcal_per_mol": 6.70}

## O=C(OB(O)c1nc2c([nH]1)CCS2)Oc1ccncn1

{"conformer": "1", "shape": "O1-C2-O3-B4 1°; C2-O3-B4-O5 0°; O3-B4-O5-H21 0°; O3-B4-C6-N7 1°; O1-C2-O14-C15 4°; hydrogen bond O5-H···O1 1.89 Å", "relative_energy_kcal_per_mol": 0.00}
{"conformer": "2", "shape": "O1-C2-O3-B4 -1°; C2-O3-B4-O5 -1°; O3-B4-O5-H21 0°; O3-B4-C6-N7 0°; O1-C2-O14-C15 -5°; hydrogen bond O5-H···O1 1.90 Å", "relative_energy_kcal_per_mol": 0.00}
{"conformer": "3", "shape": "O1-C2-O3-B4 1°; C2-O3-B4-O5 0°; O3-B4-O5-H21 0°; O3-B4-C6-N7 178°; O1-C2-O14-C15 2°; hydrogen bond O5-H···O1 1.94 Å", "relative_energy_kcal_per_mol": 0.75}
{"conformer": "4", "shape": "O1-C2-O3-B4 130°; C2-O3-B4-O5 -15°; O3-B4-O5-H21 -178°; O3-B4-C6-N7 180°; O1-C2-O14-C15 -11°", "relative_energy_kcal_per_mol": 1.26}

## O=C(O/C(=N/c1nc[nH]n1)c1nsc(Cl)c1S)[C@H]1CCNCCN1

{"conformer": "1", "shape": "O1-C2-O3-C4 -12°; C2-O3-C4-N5 121°; C4-N5-C6-N7 -32°; O3-C4-C11-N12 -52°; C14-C16-S17-H27 140°", "relative_energy_kcal_per_mol": 0.00}
{"conformer": "2", "shape": "O1-C2-O3-C4 -11°; C2-O3-C4-N5 126°; C4-N5-C6-N7 141°; O3-C4-C11-N12 -46°; C14-C16-S17-H27 157°", "relative_energy_kcal_per_mol": 0.83}
{"conformer": "3", "shape": "O1-C2-O3-C4 157°; C2-O3-C4-N5 -53°; C4-N5-C6-N7 -71°; O3-C4-C11-N12 161°; C14-C16-S17-H27 8°", "relative_energy_kcal_per_mol": 1.47}
{"conformer": "4", "shape": "O1-C2-O3-C4 -135°; C2-O3-C4-N5 23°; C4-N5-C6-N7 36°; O3-C4-C11-N12 55°; C14-C16-S17-H27 -173°", "relative_energy_kcal_per_mol": 1.61}
{"conformer": "5", "shape": "O1-C2-O3-C4 10°; C2-O3-C4-N5 -166°; C4-N5-C6-N7 -131°; O3-C4-C11-N12 -114°; C14-C16-S17-H27 -123°", "relative_energy_kcal_per_mol": 1.83}

## O=C(O[C@H](Cc1ccccc1)[N+](=O)[O-])c1nnno1

{"conformer": "1", "shape": "O1-C2-O3-C4 1°; C2-O3-C4-C5 -165°; O3-C4-C5-C6 67°; C4-C5-C6-C7 -87°; O3-C4-N12-O13 -173°", "relative_energy_kcal_per_mol": 0.00}
{"conformer": "2", "shape": "O1-C2-O3-C4 4°; C2-O3-C4-C5 -168°; O3-C4-C5-C6 -63°; C4-C5-C6-C7 -96°; O3-C4-N12-O13 -177°", "relative_energy_kcal_per_mol": 0.11}
{"conformer": "3", "shape": "O1-C2-O3-C4 2°; C2-O3-C4-C5 -166°; O3-C4-C5-C6 67°; C4-C5-C6-C7 -91°; O3-C4-N12-O13 8°", "relative_energy_kcal_per_mol": 0.76}

## O=C(O[C@H](Cc1ccncc1)c1nnco1)c1ccccc1

{"conformer": "1", "shape": "O1-C2-O3-C4 -1°; C2-O3-C4-C5 -85°; O3-C4-C5-C6 169°; C4-C5-C6-C7 101°; O3-C4-C12-N13 98°", "relative_energy_kcal_per_mol": 0.00}
{"conformer": "2", "shape": "O1-C2-O3-C4 -4°; C2-O3-C4-C5 -83°; O3-C4-C5-C6 -47°; C4-C5-C6-C7 -93°; O3-C4-C12-N13 143°", "relative_energy_kcal_per_mol": 0.49}
{"conformer": "3", "shape": "O1-C2-O3-C4 -6°; C2-O3-C4-C5 -105°; O3-C4-C5-C6 60°; C4-C5-C6-C7 86°; O3-C4-C12-N13 119°", "relative_energy_kcal_per_mol": 0.57}
{"conformer": "4", "shape": "O1-C2-O3-C4 -4°; C2-O3-C4-C5 -80°; O3-C4-C5-C6 -60°; C4-C5-C6-C7 -90°; O3-C4-C12-N13 -164°", "relative_energy_kcal_per_mol": 0.83}

## O=C(O[C@H](Cl)C#C[N+](=O)[O-])c1nnccc1F

{"conformer": "1", "shape": "O1-C2-O3-C4 -3°; C2-O3-C4-Cl5 -86°; O1-C2-C11-N12 -177°", "relative_energy_kcal_per_mol": 0.00}
{"conformer": "2", "shape": "O1-C2-O3-C4 -4°; C2-O3-C4-Cl5 -85°; O1-C2-C11-N12 -42°", "relative_energy_kcal_per_mol": 0.36}
{"conformer": "3", "shape": "O1-C2-O3-C4 -2°; C2-O3-C4-Cl5 -157°; O1-C2-C11-N12 148°", "relative_energy_kcal_per_mol": 0.98}
{"conformer": "4", "shape": "O1-C2-O3-C4 -3°; C2-O3-C4-Cl5 -149°; O1-C2-C11-N12 152°", "relative_energy_kcal_per_mol": 1.00}
{"conformer": "5", "shape": "O1-C2-O3-C4 0°; C2-O3-C4-Cl5 -157°; O1-C2-C11-N12 -180°", "relative_energy_kcal_per_mol": 1.19}